## Bond dissociation enthalpies of C=CCSCC(C)C (computed, gas phase, 298.15 K, from a machine-learned potential, ±1.9 kJ/mol)

bond	radicals formed	bond dissociation enthalpy (kJ/mol)
C-S	[CH2]C=C + CC(C)C[S]	251
C-S	C=CC[S] + [CH2]C(C)C	316
C-C	[CH2]SCC=C + C[CH]C	340
C-H	C=C[CH]SCC(C)C + [H]	344
C-C	C=CCSC[CH]C + [CH3]	365
C-C	[CH]=C + [CH2]SCC(C)C	392
C-H	C=CCS[CH]C(C)C + [H]	393
C-H	C=CCSC[C](C)C + [H]	400
C-H	[CH2]C(C)CSCC=C + [H]	428
C-H	C=[C]CSCC(C)C + [H]	457
C-H	[CH]=CCSCC(C)C + [H]	468